# Geometry (computed, gas phase, Å, at the energy minimum)

25
C11H12ClN
C 1.779 -1.912 -0.762
C -1.147 1.363 -1.259
H -2.062 1.956 -1.235
C -2.125 -0.226 0.434
H -3.042 0.363 0.464
H -2.260 -1.012 -0.305
C -0.917 1.802 1.160
C -0.381 -1.620 -1.744
H 1.916 -2.731 -1.452
C 2.593 -0.519 1.013
Cl 4.254 -2.467 0.148
H -0.117 2.519 0.978
H -1.862 2.342 1.119
H 1.287 1.006 1.686
C 0.585 -1.186 -0.773
N -1.118 -2.013 -2.546
H 3.374 -0.256 1.711
C 2.777 -1.573 0.134
H -1.987 -0.690 1.411
H -1.240 0.643 -2.067
H -0.809 1.402 2.169
C -0.942 0.694 0.107
C 1.399 0.192 0.989
C 0.359 -0.108 0.106
H -0.315 2.031 -1.484
SMILES: CC(C)(C)c1ccc(Cl)cc1C#N

20
C5H8F3NO2S
O 2.877 1.659 1.762
H -2.981 0.071 -1.286
H 0.124 1.157 -1.542
F -2.654 -2.027 0.175
C 0.582 1.763 0.539
H 2.618 -1.173 1.597
H -1.486 -0.151 -2.230
H 0.881 2.768 0.241
C -0.229 1.081 -0.511
S 2.143 0.925 0.776
O 2.701 0.699 -0.525
F -0.759 -2.262 -0.820
H 1.033 -1.160 0.772
C 1.683 -0.632 1.463
C -1.950 -0.275 -1.247
F -2.595 -2.412 -1.945
H 0.058 1.791 1.491
N -1.251 0.406 -0.181
H 1.198 -0.469 2.422
C -1.993 -1.757 -0.948
SMILES: CS(=O)(=O)C/C=N/CC(F)(F)F

26
C9H16S
H -3.505 -0.536 -0.066
H 4.486 0.065 3.863
C -2.511 0.020 -1.905
H 0.213 -1.068 -0.322
C -1.121 -0.045 -2.526
C 3.637 -0.306 3.295
H 0.745 1.713 0.886
H -3.238 -0.477 -2.549
C -0.082 0.610 -1.622
H 2.216 -0.975 0.951
H -2.287 -1.677 -0.608
C -1.477 0.046 0.388
C 2.016 0.073 1.153
H -2.820 1.066 -1.824
S 3.255 0.934 2.043
C 0.925 0.665 0.660
H -1.744 1.097 0.542
H -1.118 0.435 -3.506
C -2.514 -0.611 -0.517
H 2.793 -0.457 3.963
C -0.074 -0.015 -0.222
H 0.914 0.533 -2.061
H -1.470 -0.426 1.371
H -0.848 -1.092 -2.685
H -0.305 1.678 -1.526
H 3.913 -1.248 2.824
SMILES: CS/C=C/C1CCCCC1

17
C4H8O4S
O 0.202 -2.227 -0.663
C 2.163 -0.541 -1.043
C -1.402 -0.049 0.999
H -2.900 0.680 -0.502
C -2.053 0.996 0.120
H 2.722 -1.056 -0.266
S 0.442 -0.817 -0.786
C 0.118 -0.072 0.839
H 0.092 1.838 0.645
H -1.811 -1.038 0.796
O 0.729 1.172 0.951
H 2.354 0.527 -1.030
O -1.686 2.152 0.119
O -0.295 -0.052 -1.756
H 0.568 -0.755 1.560
H 2.382 -0.969 -2.018
H -1.625 0.211 2.036
SMILES: CS(=O)(=O)[C@@H](O)CC=O